## Computed geometry and vibrations (gas phase, Å, at the energy minimum)

### CC(=O)NCC(=O)OC(=O)CS(C)(=O)=O, C7H11NO6S

Harmonic vibrations (cm^-1): 33, 45, 60, 70, 74, 82, 91, 115, 153, 192, 206, 234, 280, 290, 306, 336, 362, 400, 463, 477, 497, 508, 531, 596, 620, 640, 694, 717, 737, 769, 831, 874, 920, 955, 987, 994, 1010, 1056, 1069, 1100, 1135, 1156, 1192, 1233, 1278, 1316, 1337, 1355, 1376, 1379, 1411, 1442, 1454, 1458, 1471, 1481, 1502, 1550, 1749, 1784, 1894, 3061, 3063, 3088, 3095, 3141, 3153, 3157, 3169, 3169, 3187, 3617
Zero-point energy: 121.8 kcal/mol
Entropy at 298.15 K (vibrations below 60 cm^-1 counted as 60): 546.4 J/(mol K)
Rotational constants (GHz): 0.847, 0.407, 0.322

26
CC(=O)NCC(=O)OC(=O)CS(C)(=O)=O
C 1.6950 1.6259 1.9759
C 0.2878 1.9438 1.5532
O -0.0861 3.0619 1.2448
N -0.5960 0.9004 1.5669
C -1.9430 1.1641 1.1487
C -2.0740 1.6296 -0.2908
O -2.9289 2.3114 -0.7365
O -1.0135 1.1951 -1.1436
C -0.8765 -0.1300 -1.2657
O -1.6894 -0.9351 -0.8902
C 0.4223 -0.4964 -1.9359
S 1.3265 -1.7063 -0.9739
C 0.4526 -3.2142 -1.2172
O 2.6194 -1.8161 -1.5737
O 1.2077 -1.3325 0.4090
H 1.9445 0.5796 1.8210
H 1.7974 1.8624 3.0342
H 2.3770 2.2613 1.4192
H -0.2402 -0.0414 1.5595
H -2.3855 1.9550 1.7493
H -2.5383 0.2603 1.2517
H 1.0918 0.3562 -2.0223
H 0.2413 -0.9195 -2.9226
H -0.5778 -3.0754 -0.9046
H 0.9608 -3.9452 -0.5923
H 0.5252 -3.4948 -2.2640

### C=C(C)C[C@@H](C)OC(=O)CCC(C)=O, C11H18O3

Harmonic vibrations (cm^-1): 25, 52, 65, 75, 87, 100, 113, 122, 157, 173, 209, 229, 242, 255, 313, 363, 378, 405, 445, 459, 479, 488, 548, 592, 628, 642, 719, 780, 832, 836, 857, 906, 917, 940, 944, 968, 997, 1006, 1023, 1037, 1058, 1092, 1108, 1136, 1169, 1197, 1203, 1256, 1264, 1293, 1310, 1334, 1371, 1385, 1394, 1398, 1410, 1415, 1423, 1450, 1453, 1465, 1472, 1472, 1486, 1491, 1496, 1498, 1510, 1705, 1775, 1798, 3022, 3029, 3041, 3043, 3046, 3062, 3074, 3090, 3092, 3096, 3117, 3122, 3128, 3133, 3135, 3141, 3162, 3224
Zero-point energy: 172.2 kcal/mol
Entropy at 298.15 K (vibrations below 60 cm^-1 counted as 60): 538.0 J/(mol K)
Rotational constants (GHz): 0.773, 0.647, 0.434

32
C=C(C)C[C@@H](C)OC(=O)CCC(C)=O
C -1.4269 0.6429 2.0953
C -1.0844 -0.5528 1.6112
C 0.0421 -1.3543 2.1912
C -1.8324 -1.1658 0.4592
C -0.9473 -1.5857 -0.7013
C -1.7383 -2.1523 -1.8600
O -0.2500 -0.3933 -1.1224
C 0.9330 -0.5819 -1.7334
O 1.3918 -1.6636 -1.9932
C 1.5815 0.7295 -2.0995
C 1.2476 1.8807 -1.1684
C 1.6885 1.6257 0.2566
C 1.4133 2.7228 1.2491
O 2.2397 0.5935 0.5708
H -0.9107 1.0716 2.9440
H -2.2376 1.2133 1.6613
H -0.2845 -2.3702 2.4228
H 0.4202 -0.8940 3.1013
H 0.8723 -1.4256 1.4870
H -2.3511 -2.0654 0.8052
H -2.5919 -0.4709 0.0962
H -0.1970 -2.3059 -0.3777
H -1.0724 -2.4349 -2.6719
H -2.2853 -3.0378 -1.5377
H -2.4551 -1.4158 -2.2225
H 1.2571 0.9702 -3.1137
H 2.6522 0.5446 -2.1329
H 1.7315 2.7982 -1.5124
H 0.1757 2.0834 -1.1572
H 1.7683 2.4302 2.2322
H 0.3424 2.9215 1.2867
H 1.9079 3.6423 0.9340

### CCc1cccnc1O, C7H9NO

Harmonic vibrations (cm^-1): 76, 123, 207, 219, 312, 352, 449, 472, 531, 560, 584, 606, 743, 788, 795, 808, 884, 959, 986, 987, 1065, 1080, 1098, 1125, 1190, 1240, 1274, 1300, 1344, 1361, 1367, 1412, 1484, 1498, 1503, 1509, 1516, 1642, 1657, 3041, 3050, 3093, 3119, 3128, 3178, 3188, 3217, 3787
Zero-point energy: 94.2 kcal/mol
Entropy at 298.15 K (vibrations below 60 cm^-1 counted as 60): 368.7 J/(mol K)
Rotational constants (GHz): 2.780, 1.470, 1.042

18
CCc1cccnc1O
C 0.9824 -0.0722 2.2210
C 1.4346 0.2293 0.7929
C 0.2929 0.1850 -0.1792
C -0.3355 1.3194 -0.6611
C -1.4186 1.2111 -1.5344
C -1.8372 -0.0534 -1.8989
N -1.2488 -1.1739 -1.4542
C -0.2292 -1.0385 -0.6281
O 0.3585 -2.1744 -0.1858
H 0.5040 -1.0488 2.2714
H 1.8301 -0.0723 2.9048
H 0.2668 0.6754 2.5619
H 1.8926 1.2183 0.7512
H 2.1926 -0.4940 0.4920
H 0.0259 2.2927 -0.3552
H -1.9186 2.0866 -1.9196
H -2.6713 -0.1935 -2.5723
H -0.1213 -2.8968 -0.6065

### C=C[C@@H](N/C=C/N(C)C)c1ccc(C#N)cc1, C14H17N3

Harmonic vibrations (cm^-1): 27, 35, 46, 61, 78, 98, 129, 148, 177, 204, 220, 253, 254, 284, 306, 325, 369, 385, 407, 420, 444, 476, 503, 541, 561, 562, 592, 652, 676, 707, 743, 773, 808, 838, 855, 870, 898, 930, 950, 970, 978, 998, 1018, 1039, 1050, 1079, 1114, 1124, 1126, 1168, 1178, 1188, 1195, 1218, 1225, 1262, 1292, 1310, 1315, 1325, 1343, 1361, 1370, 1388, 1440, 1445, 1458, 1471, 1491, 1496, 1500, 1512, 1525, 1543, 1614, 1657, 1691, 1718, 2279, 2949, 2954, 2968, 3080, 3080, 3126, 3130, 3144, 3159, 3175, 3183, 3199, 3203, 3208, 3212, 3240, 3562
Zero-point energy: 178.2 kcal/mol
Entropy at 298.15 K (vibrations below 60 cm^-1 counted as 60): 555.1 J/(mol K)
Rotational constants (GHz): 0.514, 0.321, 0.221

34
C=C[C@@H](N/C=C/N(C)C)c1ccc(C#N)cc1
C -2.2612 3.4735 -0.8888
C -1.6889 2.3729 -1.3721
C -1.1605 1.2613 -0.5100
N -1.8489 0.0336 -0.8576
C -1.7393 -1.0617 0.0259
C -0.9065 -1.1312 1.0773
N -0.7943 -2.2033 1.9713
C 0.5839 -2.5471 2.2752
C -1.5993 -3.3607 1.6637
C 0.3388 1.1354 -0.7190
C 1.1991 1.9689 -0.0063
C 2.5707 1.9039 -0.1977
C 3.0936 0.9932 -1.1180
C 4.5115 0.9131 -1.3190
N 5.6571 0.8483 -1.4784
C 2.2389 0.1568 -1.8377
C 0.8681 0.2302 -1.6349
H -2.3832 3.6212 0.1762
H -2.6168 4.2551 -1.5440
H -1.5686 2.2357 -2.4411
H -1.3275 1.5311 0.5435
H -2.8117 0.2192 -1.0956
H -2.3806 -1.8896 -0.2385
H -0.2412 -0.3108 1.3111
H 1.0926 -3.0235 1.4264
H 0.6078 -3.2284 3.1240
H 1.1322 -1.6451 2.5404
H -1.4598 -4.1058 2.4437
H -2.6520 -3.0836 1.6351
H -1.3319 -3.8131 0.6969
H 0.7912 2.6747 0.7063
H 3.2372 2.5471 0.3581
H 2.6532 -0.5477 -2.5442
H 0.1962 -0.4237 -2.1719

### C=C[C@@H](N/C=C\N(C)C)c1ccc(C#N)cc1, C14H17N3

Harmonic vibrations (cm^-1): 24, 31, 40, 50, 74, 84, 90, 143, 161, 195, 230, 242, 264, 282, 293, 318, 350, 374, 399, 407, 461, 486, 536, 554, 566, 571, 653, 659, 705, 740, 742, 774, 824, 846, 860, 872, 893, 928, 936, 947, 979, 997, 1017, 1039, 1047, 1072, 1098, 1123, 1130, 1159, 1174, 1194, 1196, 1218, 1226, 1248, 1266, 1301, 1310, 1320, 1325, 1330, 1364, 1396, 1442, 1442, 1450, 1464, 1490, 1493, 1504, 1508, 1522, 1544, 1613, 1659, 1691, 1717, 2280, 2956, 2968, 2977, 3076, 3083, 3125, 3130, 3133, 3144, 3159, 3183, 3196, 3209, 3211, 3212, 3239, 3493
Zero-point energy: 177.9 kcal/mol
Entropy at 298.15 K (vibrations below 60 cm^-1 counted as 60): 561.8 J/(mol K)
Rotational constants (GHz): 0.733, 0.218, 0.182

34
C=C[C@@H](N/C=C\N(C)C)c1ccc(C#N)cc1
C 3.1717 1.6879 -0.9802
C 2.2041 0.7797 -1.0819
C 1.2124 0.4881 0.0106
N -0.1472 0.6512 -0.4944
C -0.5145 1.9318 -0.9080
C -1.7658 2.3942 -0.7978
N -2.7875 1.5910 -0.2215
C -3.8260 2.3990 0.3916
C -3.3558 0.6543 -1.1863
C 1.4016 -0.9317 0.4981
C 2.2032 -1.1813 1.6105
C 2.4277 -2.4780 2.0472
C 1.8433 -3.5456 1.3636
C 2.0679 -4.8901 1.8097
N 2.2487 -5.9759 2.1701
C 1.0386 -3.3068 0.2487
C 0.8224 -2.0049 -0.1791
H 3.8771 1.8504 -1.7817
H 3.2823 2.2906 -0.0881
H 2.0936 0.1837 -1.9814
H 1.4220 1.1651 0.8492
H -0.8437 0.2846 0.1463
H 0.2571 2.5219 -1.3804
H -2.0252 3.3773 -1.1788
H -3.3861 3.0504 1.1433
H -4.5534 1.7501 0.8765
H -4.3549 3.0216 -0.3449
H -3.8909 1.1683 -1.9963
H -2.5595 0.0564 -1.6252
H -4.0536 -0.0089 -0.6759
H 2.6560 -0.3527 2.1386
H 3.0460 -2.6698 2.9118
H 0.5907 -4.1393 -0.2740
H 0.1976 -1.8127 -1.0397

### c1cc(CC[C@@]23CCCC[C@H]2OCNC3)c2cnccc2c1, C19H24N2O

Harmonic vibrations (cm^-1): 23, 41, 73, 93, 136, 139, 167, 178, 193, 236, 250, 282, 306, 319, 342, 379, 389, 412, 425, 428, 436, 458, 474, 480, 512, 526, 548, 557, 586, 602, 654, 670, 710, 728, 769, 792, 804, 812, 818, 849, 859, 864, 868, 896, 915, 936, 938, 951, 955, 964, 990, 998, 1000, 1002, 1008, 1032, 1050, 1077, 1082, 1098, 1099, 1114, 1120, 1141, 1146, 1170, 1179, 1197, 1198, 1214, 1225, 1247, 1259, 1271, 1285, 1290, 1297, 1313, 1329, 1347, 1353, 1361, 1368, 1372, 1377, 1379, 1392, 1402, 1407, 1412, 1418, 1426, 1429, 1473, 1476, 1478, 1487, 1489, 1494, 1498, 1499, 1504, 1509, 1515, 1532, 1621, 1628, 1665, 2911, 3001, 3007, 3014, 3022, 3023, 3036, 3040, 3047, 3058, 3075, 3077, 3082, 3088, 3096, 3124, 3130, 3174, 3178, 3179, 3189, 3197, 3201, 3548
Zero-point energy: 253.0 kcal/mol
Entropy at 298.15 K (vibrations below 60 cm^-1 counted as 60): 552.8 J/(mol K)
Rotational constants (GHz): 0.571, 0.197, 0.172

46
c1cc(CC[C@@]23CCCC[C@H]2OCNC3)c2cnccc2c1
C -2.7845 1.4165 2.1349
C -1.4138 1.1733 1.8989
C -0.8044 1.5422 0.7203
C 0.6567 1.2481 0.5002
C 1.0500 0.3074 -0.6622
C 0.9733 -1.2375 -0.5594
C 2.0056 -1.8203 -1.5422
C 3.4548 -1.5996 -1.1041
C 3.7003 -2.0812 0.3249
C 2.6886 -1.4827 1.3018
C 1.2962 -1.8257 0.8192
O 0.3124 -1.4721 1.7784
C -0.9479 -2.0232 1.3895
N -1.4243 -1.5839 0.1123
C -0.4206 -1.7725 -0.9268
C -1.5844 2.2415 -0.2509
C -1.0363 2.7697 -1.4518
N -1.7186 3.4215 -2.3655
C -3.0485 3.5973 -2.1441
C -3.6917 3.1607 -1.0186
C -2.9634 2.4726 -0.0207
C -3.5558 2.0371 1.1883
H -3.2249 1.0984 3.0698
H -0.8271 0.6549 2.6450
H 1.0652 0.8715 1.4344
H 1.1586 2.1997 0.3020
H 2.0844 0.5644 -0.8913
H 0.4834 0.5813 -1.5556
H 1.8285 -2.8970 -1.6281
H 1.8411 -1.3961 -2.5365
H 4.1217 -2.1215 -1.7919
H 3.7154 -0.5416 -1.1736
H 3.6148 -3.1713 0.3565
H 4.7166 -1.8358 0.6343
H 2.8281 -1.8885 2.3043
H 2.8194 -0.4007 1.3656
H 1.2600 -2.9229 0.6993
H -0.8465 -3.1145 1.3639
H -1.6549 -1.7389 2.1638
H -1.6966 -0.6121 0.1690
H -0.7774 -1.3165 -1.8520
H -0.3338 -2.8493 -1.1062
H 0.0228 2.6592 -1.6475
H -3.5842 4.1268 -2.9198
H -4.7484 3.3474 -0.8819
H -4.6098 2.2139 1.3543